Computed isomers (gas phase, 298.15 K, from a machine-learned potential, ±0.4 kcal/mol):

C10H11N:

isomer: enthalpy above the lowest of these (kcal/mol)
C#Cc1ccc(C2CCC2)[nH]1: 66.1
C=CCc1ccc(C#CC)[nH]1: 57.6
C=C(C)c1ccc(C#CC)[nH]1: 51.6
C=Cc1cncc(C2CC2)c1: 41.5
C=CC(=N)Cc1ccccc1: 25.3
C=C/C=C/c1ccc(N)cc1: 24.2
N#CCCCc1ccccc1: 8.7
CCc1cc2ccccc2[nH]1: 0.0

C11H17F3O2S:

CS[C@@]1(C)C[C@](O)(F)C[C@](C=O)(C(F)F)[C@@H]1C: 1.6
CS[C@@]1(C)C[C@@](O)(F)C[C@@](C=O)(C(F)F)[C@H]1C: 1.2
CS[C@@]1(C)C[C@@](O)(F)C[C@](C=O)(C(F)F)[C@H]1C: 0.6
CS[C@@]1(C)C[C@@](O)(F)C[C@@](C=O)(C(F)F)[C@@H]1C: 0.0

C16H21N5S2:

CN[C@@H]1CCCC[C@@]1(/C=N\c1cccnn1)Cc1cc(S)ns1: 6.4
CN[C@@H]1CCCC[C@]1(/C=N\c1cccnn1)Cc1cc(S)ns1: 4.2
CN[C@@H]1CCCC[C@]1(/C=N/c1cccnn1)Cc1cc(S)ns1: 0.6
CN[C@@H]1CCCC[C@@]1(/C=N/c1cccnn1)Cc1cc(S)ns1: 0.0

C6H14N2O2:

CON1CCN(OC)CC1: 71.8
CON1CCN(CO)CC1: 35.8
CO[C@@H]1CN(CN)CCO1: 6.7
OCN1CCN(CO)CC1: 0.0